Enthalpies of isomers (computed, gas phase, 298.15 K)

C14H19N (±3 kJ/mol):

isomer,relative enthalpy (kJ/mol)
CC(C)(C)C1=C[C@@H](c2ccc(N)cc2)C1,73.3
CN(C)C1=CCC[C@@H]1Cc1ccccc1,43.4
Cc1ccc([C@@H]2CCC=C[C@H]2CN)cc1,0.0

C10H9NO2 (±1 kJ/mol):

isomer,relative enthalpy (kJ/mol)
O=C/C=C/[C@@H](C=O)c1ccncc1,0.0
O=C/C=C\[C@@H](C=O)c1ccncc1,5.8

C9H18F2N2 (±1 kJ/mol):

isomer,relative enthalpy (kJ/mol)
CN[C@@H]1CCCC[C@@H](C(F)F)CN1,0.0
CN[C@@H]1CCCC[C@H](C(F)F)CN1,1.1

C13H18F3N3OS (±1.3 kJ/mol):

isomer,relative enthalpy (kJ/mol)
NC[C@@H]1CCCC[C@H](C(F)(F)F)[C@H]1Oc1nccc(S)n1,9.8
NC[C@@H]1CCCC[C@@H](C(F)(F)F)[C@@H]1Oc1nccc(S)n1,0.6
NC[C@@H]1CCCC[C@H](C(F)(F)F)[C@@H]1Oc1nccc(S)n1,0.0
NC[C@@H]1CCCC[C@@H](C(F)(F)F)[C@H]1Oc1nccc(S)n1,4.7